Proton affinities, calculated (gas phase, 298.15 K, ±0.6 kcal/mol):

C=CCCC(O)(OC)c1ccc(OC)cc1

ion formed: atom; proton affinity (kcal/mol)
C=CCCC(O)(OC)c1ccc([OH+]C)cc1: O; 188.5

CC(=O)NC(Br)CCO

CC(=[OH+])NC(Br)CCO: O; 215.2

C=CC(OC=CC(=C)C)S(C)(=O)=O

C=CC(OC=CC(=C)C)S(C)(=O)=[OH+]: O; 197.0
C=CC([OH+]C=CC(=C)C)S(C)(=O)=O: O; 189.8